# Calculated conformers (gas phase, atoms numbered as in the SMILES, hydrogens last, ±0.004 eV)

## O=C(NC(=O)c1cnccc1C(F)(F)F)c1cn[nH]c1

conformer: shape, energy above the lowest (eV)
- 1: O1-C2-N3-C4 -3°; C2-N3-C4-O5 158°; N3-C4-C6-C7 119°; C10-C11-C12-F13 -99°; O1-C2-C16-C17 170°, 0.000
- 2: O1-C2-N3-C4 -2°; C2-N3-C4-O5 -163°; N3-C4-C6-C7 68°; C10-C11-C12-F13 97°; O1-C2-C16-C17 -172°, 0.011
- 3: O1-C2-N3-C4 -4°; C2-N3-C4-O5 158°; N3-C4-C6-C7 120°; C10-C11-C12-F13 140°; O1-C2-C16-C17 -11°, 0.034
- 4: O1-C2-N3-C4 -2°; C2-N3-C4-O5 -165°; N3-C4-C6-C7 69°; C10-C11-C12-F13 97°; O1-C2-C16-C17 6°, 0.055
- 5: O1-C2-N3-C4 150°; C2-N3-C4-O5 1°; N3-C4-C6-C7 128°; C10-C11-C12-F13 17°; O1-C2-C16-C17 160°, 0.073

## O=C(NC(=O)c1nc(Br)nnc1Cl)Nc1cccc2nn[nH]c12

- 1: O1-C2-N3-C4 -180°; C2-N3-C4-O5 0°; N3-C4-C6-N7 0°; O1-C2-N14-C15 0°; C2-N14-C15-C16 179°; hydrogen bond N14-H···O5 1.85 Å; hydrogen bond N22-H···O1 1.92 Å, 0.000
- 2: O1-C2-N3-C4 -180°; C2-N3-C4-O5 0°; N3-C4-C6-N7 0°; O1-C2-N14-C15 0°; C2-N14-C15-C16 0°; hydrogen bond N14-H···O5 1.83 Å, 0.166

## O=C(NC(=O)n1nnc(C(F)(F)F)n1)[C@@H]1O[C@H]2CCC[C@@H]21

- 1: O1-C2-N3-C4 -1°; C2-N3-C4-O5 1°; N3-C4-N6-N7 2°; N8-C9-C10-F11 -60°; O1-C2-C15-O16 168°; hydrogen bond N3-H···O16 2.09 Å, 0.000
- 2: O1-C2-N3-C4 1°; C2-N3-C4-O5 3°; N3-C4-N6-N7 -176°; N8-C9-C10-F11 -179°; O1-C2-C15-O16 168°; hydrogen bond N3-H···O16 2.08 Å, 0.006
- 3: O1-C2-N3-C4 1°; C2-N3-C4-O5 2°; N3-C4-N6-N7 -176°; N8-C9-C10-F11 -47°; O1-C2-C15-O16 167°; hydrogen bond N3-H···O16 2.08 Å, 0.008
- 4: O1-C2-N3-C4 0°; C2-N3-C4-O5 2°; N3-C4-N6-N7 3°; N8-C9-C10-F11 -133°; O1-C2-C15-O16 169°; hydrogen bond N3-H···O16 2.08 Å, 0.012
- 5: O1-C2-N3-C4 0°; C2-N3-C4-O5 1°; N3-C4-N6-N7 -179°; N8-C9-C10-F11 2°; O1-C2-C15-O16 168°; hydrogen bond N3-H···O16 2.08 Å, 0.019